Isomers (computed, isolated molecules, 298.15 K)

**C7H10FNS (±0.2 kcal/mol)**

isomer: enthalpy above the lowest of these (kcal/mol)
N#C[C@H]1CCCSC[C@H]1F: 0.3
N#C[C@H]1CCCSC[C@@H]1F: 0.0

**C9H14N4OS2 (±0.7 kcal/mol)**

C[C@H]1N[C@H]2OCC[C@H]2C[C@@H]1Sc1nnns1: 17.3
CC(=O)N[C@H]1CC[C@@H](CSc2nnns2)C1: 0.0